# Computed enthalpies of isomers (isolated molecules, 298.15 K)

## C7H12OS (±0.4 kcal/mol)

isomer: enthalpy above the lowest of these (kcal/mol)
- CC(=O)[C@H]1CCC[C@@H]1S: 0.0
- CC(=O)[C@H]1CC[C@H](S)C1: 0.3
- O=C[C@H]1CCC[C@@H](S)C1: 1.6
- O=C[C@H]1CCCC[C@H]1S: 2.4
- CS[C@H]1CCC[C@@H]1C=O: 8.8
- C=C[C@H](O)C[C@H](S)C=C: 32.4
- C=CCO[C@H](C=C)SC: 43.4
- CS[C@H]1O[C@@H]1C1CCC1: 48.3

## C6H11NO (±0.4 kcal/mol)

- C[C@H](CO)CCC#N: 0.0
- C=C(C)C[C@H](N)C=O: 12.8
- C=CC[C@H](C=O)CN: 16.8
- C=C[C@H](CN)CC=O: 17.2
- CC#CC[C@H](N)CO: 32.3
- CC#C[C@H](CN)CO: 34.2
- C#CC[C@H](CN)CO: 38.0
- C#C[C@H](CO)CCN: 39.7

## C5H10Si (±0.3 kcal/mol)

- C=C/C=C(\C)[SiH3]: 0.0
- CCCC#C[SiH3]: 5.8
- CC=C=CC[SiH3]: 13.2

## C8H17BO2S (±0.2 kcal/mol)

- CS[C@H]1CCCCC[C@@H]1B(O)O: 0.0
- CS[C@H]1CCCCC[C@H]1B(O)O: 1.4

## C7H10O4S2 (±0.2 kcal/mol)

- C=C/C=C(\C(=O)S(C)(=O)=O)[S@](C)=O: 0.0
- C=C/C=C(/C(=O)S(C)(=O)=O)[S@](C)=O: 1.8

## C9H16OS3 (±0.2 kcal/mol)

- CS[C@H]1CSCCCS[C@@H]1C(C)=O: 0.0
- CS[C@H]1CSCCCS[C@H]1C(C)=O: 2.8

## C4H6O4 (±0.4 kcal/mol)

- COC(=O)C(=O)OC: 0.0
- O=C[C@H](O)C(=O)CO: 12.8
- O=C(CO)C(=O)CO: 14.0

## C7H11O3P (±0.5 kcal/mol)

- CP(C)CC(=O)/C=C/C(=O)O: 0.0
- CP(C)CC(=C=O)CC(=O)O: 7.6
- CC(=O)CC(=O)C(=O)P(C)C: 9.7
- CP(C)CC(=O)/C=C(\O)C=O: 9.9
- COC(=O)C(=C=O)CP(C)C: 11.6
- CP(C)CC(=O)C(=O)CC=O: 13.0
- CC(=O)OC(=C=O)CP(C)C: 22.0
- CP(C)C(=O)CC(=O)[C@H]1CO1: 37.3